Bond dissociation enthalpies of CCCC=NCc1ccccc1, computed (isolated molecules, 298.15 K, from a machine-learned potential, ±2 kJ/mol)

| bond | radicals formed | bond dissociation enthalpy (kJ/mol) |
| --- | --- | --- |
| C-C | methyl radical, [CH3] + [CH2]CC=NCc1ccccc1 | 375 |
| C-C | ethyl radical, [CH2]C + [CH2]C=NCc1ccccc1 | 326 |
| C-C | [CH2]CC + [CH]=NCc1ccccc1 | 379 |
| C-N | CCCC=[N] + benzyl radical, [CH2]c1ccccc1 | 260 |
| C-C | [CH2]N=CCCC + phenyl radical, [c]1ccccc1 | 380 |
| C-H | [CH2]CCC=NCc1ccccc1 + hydrogen atom, [H] | 423 |
| C-H | C[CH]CC=NCc1ccccc1 + hydrogen atom, [H] | 413 |
| C-H | CC[CH]C=NCc1ccccc1 + hydrogen atom, [H] | 367 |
| C-H | CCC[C]=NCc1ccccc1 + hydrogen atom, [H] | 405 |
| C-H | CCCC=N[CH]c1ccccc1 + hydrogen atom, [H] | 324 |
| C-H | CCCC=NCc1[c]cccc1 + hydrogen atom, [H] | 473 |
| C-H | CCCC=NCc1c[c]ccc1 + hydrogen atom, [H] | 470 |
| C-H | CCCC=NCc1cc[c]cc1 + hydrogen atom, [H] | 472 |